Computed forces (±9 meV/Å), one bond to hydrogen stretched or pressed. Atoms in the order of the SMILES, hydrogens last

| molecule | bond | relaxed length (Å) | length (Å) | force on H, away from its neighbour (meV/Å) | energy above the relaxed shape (meV) |
| --- | --- | --- | --- | --- | --- |
| CC(C)[C@H](Cl)CC1CCC1 | C2–H14 | 1.093 | 1.005 | 3652 | 147 |
| CSCSSCCC(=O)O | C6–H17 | 1.089 | 1.198 | -2630 | 158 |